Heats of reaction, computed (gas phase, 298.15 K, from a machine-learned potential, ±0.03 eV)

reaction	reaction enthalpy (eV)	Gibbs energy of reaction (eV)
CC(=O)CC=CC=CC=O + [H][H] (hydrogen) = CC(=O)CC=CCCC=O	-0.922	-0.541
CC(=O)CC=CC=CC=O + Br (hydrogen bromide) = CC(=O)CC(Br)CC=CC=O	-0.558	-0.080
CC(=O)CC=CC=CC=O + CN (methylamine) = CN=CC=CC=CCC(C)=O + O (water)	-0.241	-0.178
CC(=O)CC=CC=CC=O + Cl (hydrogen chloride) = CC(=O)CCC(Cl)C=CC=O	-0.481	-0.002